Computed geometry and vibrations (gas phase, Å, at the energy minimum):

C=C(C)[C@H]1COC(=O)[C@@H]1N(C)C, C9H15NO2

27
C=C(C)[C@H]1COC(=O)[C@@H]1N(C)C C9H15NO2
O -1.999 1.568 0.660
C 0.099 0.800 -0.101
H 0.694 0.036 -3.307
H -0.560 1.175 -2.781
H -1.253 0.600 2.327
N 0.856 0.556 -1.306
C -1.688 0.350 1.357
H 2.465 1.737 -0.688
C -0.986 1.882 -0.184
C 1.443 -1.465 1.217
H 1.970 -2.237 1.761
H -0.630 -0.537 -2.306
H 0.800 1.143 0.668
H 2.032 -0.757 0.653
C 1.833 1.606 -1.566
C 0.037 0.305 -2.482
H 2.465 1.295 -2.396
C -0.716 -2.456 1.935
C -0.675 -0.383 0.473
O -1.003 2.862 -0.870
H -1.235 -0.869 -0.331
H -1.333 -1.998 2.711
H -2.620 -0.187 1.507
C 0.110 -1.430 1.214
H -1.394 -2.960 1.244
H -0.085 -3.206 2.404
H 1.372 2.568 -1.813

Vibrational wavenumbers, cm⁻¹: 55, 59, 92, 140, 167, 194, 209, 219, 225, 238, 307, 329, 366, 389, 445, 487, 529, 552, 595, 642, 713, 731, 866, 874, 925, 926, 950, 1014, 1017, 1060, 1071, 1079, 1084, 1095, 1121, 1161, 1169, 1195, 1217, 1249, 1254, 1288, 1314, 1332, 1374, 1389, 1415, 1429, 1445, 1452, 1474, 1490, 1492, 1501, 1504, 1517, 1530, 1532, 1705, 1841, 2994, 3007, 3016, 3026, 3030, 3046, 3082, 3084, 3090, 3114, 3127, 3129, 3139, 3150, 3243
Zero-point energy: 146.3 kcal/mol
Entropy at 298.15 K (vibrations below 60 cm^-1 counted as 60): 461.5 J/(mol K)
Rotational constants (GHz): 1.299, 0.788, 0.573

C=C(C)[C@H]1COC(=O)[C@H]1NC(C)=O, C9H13NO3

26
C=C(C)[C@H]1COC(=O)[C@H]1NC(C)=O C9H13NO3
H -2.022 -0.645 -0.151
H 1.834 -2.512 -0.117
C -0.611 0.791 -0.713
H -0.968 1.825 -0.791
C 1.357 -1.696 -0.656
O 0.413 0.421 -2.774
C 2.021 -0.377 1.338
C 1.464 -0.419 0.126
O -0.996 1.539 1.867
H 1.353 2.155 -2.166
C -0.716 0.170 -2.091
C -1.587 0.545 1.482
N -1.406 0.058 0.224
H -2.829 -1.181 1.927
H 1.156 1.685 0.162
H -3.445 0.383 2.490
H 0.315 -1.970 -0.829
O -1.632 -0.468 -2.527
C 0.906 0.843 -0.478
H -2.092 -0.369 3.325
H 2.069 0.545 1.901
H 2.427 -1.268 1.797
H 1.828 -1.610 -1.636
C -2.550 -0.220 2.351
H 2.345 0.681 -2.143
C 1.366 1.094 -1.919

Vibrational wavenumbers, cm⁻¹: 29, 56, 69, 86, 96, 134, 167, 204, 218, 255, 268, 342, 353, 421, 464, 485, 526, 556, 610, 638, 676, 712, 743, 768, 820, 886, 930, 934, 954, 1005, 1009, 1020, 1043, 1061, 1065, 1079, 1111, 1182, 1218, 1228, 1242, 1273, 1301, 1328, 1355, 1380, 1405, 1415, 1424, 1461, 1480, 1493, 1494, 1502, 1529, 1543, 1703, 1744, 1842, 3013, 3033, 3060, 3071, 3093, 3123, 3129, 3141, 3142, 3145, 3157, 3236, 3616
Zero-point energy: 134.8 kcal/mol
Entropy at 298.15 K (vibrations below 60 cm^-1 counted as 60): 482.0 J/(mol K)
Rotational constants (GHz): 1.085, 0.694, 0.548

C=C(C)[C@H]1COC(=O)[C@@H]1NC(C)=O, C9H13NO3

26
C=C(C)[C@H]1COC(=O)[C@@H]1NC(C)=O C9H13NO3
C -2.210 1.306 -0.938
H 1.533 1.457 -2.038
O -0.099 0.149 2.283
H 0.218 -2.198 3.693
N 0.254 -1.431 0.708
H -0.706 -0.585 -1.645
H 1.404 0.258 0.367
H 0.255 2.126 0.881
H 0.562 2.926 -0.666
H -1.472 -1.840 3.363
C -0.050 0.183 -1.227
C -0.110 -1.025 1.960
C -0.528 -2.121 2.904
H -2.691 0.472 -1.430
C 1.846 -1.217 -1.107
C -0.210 2.470 -0.043
H -0.634 -3.085 2.414
H 0.484 -2.402 0.569
O 1.936 -0.555 -2.275
H -0.934 3.241 0.210
C 0.859 -0.502 -0.202
H -2.840 2.117 -0.600
H 0.589 0.615 -3.287
O 2.438 -2.230 -0.871
C -0.889 1.330 -0.743
C 0.995 0.542 -2.284

Vibrational wavenumbers, cm⁻¹: 25, 46, 49, 81, 100, 142, 166, 183, 202, 248, 280, 338, 348, 440, 484, 489, 515, 553, 589, 627, 634, 675, 719, 735, 858, 900, 922, 928, 999, 1006, 1019, 1049, 1060, 1061, 1065, 1093, 1123, 1192, 1201, 1232, 1258, 1284, 1312, 1326, 1352, 1379, 1405, 1410, 1426, 1462, 1481, 1494, 1495, 1510, 1528, 1543, 1701, 1753, 1846, 3033, 3036, 3051, 3060, 3076, 3106, 3133, 3143, 3145, 3151, 3156, 3235, 3608
Zero-point energy: 134.8 kcal/mol
Entropy at 298.15 K (vibrations below 60 cm^-1 counted as 60): 485.6 J/(mol K)
Rotational constants (GHz): 0.883, 0.767, 0.472

C=C(C)[C@H]1COC(=O)[C@H]1Oc1ccccc1, C13H14O3

30
C=C(C)[C@H]1COC(=O)[C@H]1Oc1ccccc1 C13H14O3
H -3.729 -0.870 -3.692
C -1.747 -0.144 -3.304
C -2.034 -1.272 -0.784
C 1.670 0.626 1.179
H -3.973 -1.883 -1.442
C -0.859 -0.607 -1.127
H -1.080 1.773 2.954
C 0.660 0.711 2.286
H 0.020 0.072 4.183
O 2.510 -0.034 -2.168
H -1.043 1.456 1.217
H -2.120 -1.700 0.204
H 2.183 -1.466 1.489
H 2.239 1.562 1.150
H 0.232 0.419 -2.675
H 1.535 -0.756 3.539
C -3.061 -1.367 -1.710
H -0.015 2.711 1.900
C 2.668 -0.526 1.229
C -2.926 -0.797 -2.974
H 0.693 1.349 -0.670
O 3.177 -0.630 -0.115
C -0.432 1.718 2.083
C 2.309 -0.078 -0.989
C 0.747 -0.032 3.390
O 0.099 -0.567 -0.143
C 1.090 0.442 -0.218
H 3.514 -0.348 1.884
C -0.700 -0.046 -2.389
H -1.625 0.287 -4.288

Vibrational wavenumbers, cm⁻¹: 30, 55, 61, 82, 112, 149, 183, 199, 211, 235, 266, 333, 379, 402, 420, 454, 511, 518, 556, 560, 621, 649, 694, 705, 736, 750, 767, 843, 851, 882, 907, 914, 917, 943, 983, 1000, 1007, 1014, 1021, 1034, 1048, 1063, 1076, 1101, 1114, 1145, 1171, 1197, 1210, 1248, 1268, 1272, 1278, 1318, 1332, 1362, 1364, 1378, 1415, 1425, 1456, 1491, 1492, 1504, 1528, 1533, 1640, 1649, 1709, 1844, 3016, 3029, 3080, 3090, 3097, 3132, 3150, 3152, 3185, 3193, 3204, 3211, 3216, 3238
Zero-point energy: 153.8 kcal/mol
Entropy at 298.15 K (vibrations below 60 cm^-1 counted as 60): 499.5 J/(mol K)
Rotational constants (GHz): 0.827, 0.394, 0.301

C=C(C)[C@H]1COC(=O)[C@H]1[S@](C)=O, C8H12O3S

24
C=C(C)[C@H]1COC(=O)[C@H]1[S@](C)=O C8H12O3S
H 2.313 -0.854 1.984
C 0.676 -0.935 -0.124
S 0.419 1.842 0.025
H -1.644 0.023 1.339
C 0.215 0.298 -0.912
H 0.077 3.960 -0.906
O 1.885 1.968 0.201
C 1.269 -0.870 2.262
H 0.651 2.801 -2.133
H -1.688 -1.729 1.296
H 1.751 -1.068 -0.215
H -0.340 -2.883 -0.291
C 0.305 -0.897 1.341
H 0.826 0.418 -1.812
H -1.067 2.759 -1.592
H 0.467 -2.342 -1.780
C -0.082 -2.019 -0.897
O -1.316 -1.410 -1.326
O -2.100 0.659 -1.644
C -1.151 -0.876 1.712
C -1.198 -0.066 -1.337
H -1.262 -0.893 2.794
C -0.037 2.954 -1.303
H 1.031 -0.840 3.317

Vibrational wavenumbers, cm⁻¹: 69, 74, 81, 122, 165, 184, 220, 223, 239, 267, 284, 320, 372, 376, 444, 512, 539, 598, 694, 705, 738, 761, 792, 839, 915, 933, 944, 965, 982, 990, 1013, 1038, 1070, 1080, 1106, 1116, 1165, 1216, 1220, 1243, 1287, 1320, 1333, 1356, 1397, 1426, 1460, 1463, 1470, 1494, 1501, 1529, 1703, 1831, 3032, 3042, 3045, 3067, 3094, 3117, 3132, 3142, 3149, 3151, 3168, 3241
Zero-point energy: 120.9 kcal/mol
Entropy at 298.15 K (vibrations below 60 cm^-1 counted as 60): 460.6 J/(mol K)
Rotational constants (GHz): 1.030, 0.866, 0.587

C=C(C)[C@H]1COC(=O)[C@H]1SC, C8H12O2S

23
C=C(C)[C@H]1COC(=O)[C@H]1SC C8H12O2S
H 2.088 -1.083 1.806
H -1.510 1.895 0.216
H 0.682 -1.896 1.071
H -1.926 2.121 1.918
H 0.467 1.133 -1.313
C 0.491 0.172 -0.805
H 1.482 1.037 0.852
H -0.384 2.721 1.290
C 0.731 0.252 0.707
C -0.956 -0.763 -2.962
H -0.936 0.254 -3.349
C -0.898 -0.192 2.540
S -1.035 -0.749 -1.161
H -1.865 -1.256 -3.297
C 1.680 -0.650 -1.268
O 2.138 -0.718 -2.372
C 1.408 -1.091 0.960
C -1.110 1.907 1.231
C -0.462 0.594 1.554
H -0.433 -1.137 2.778
H -1.748 0.102 3.141
O 2.184 -1.345 -0.222
H -0.086 -1.309 -3.314

Vibrational wavenumbers, cm⁻¹: 63, 75, 96, 128, 163, 182, 189, 206, 225, 264, 329, 372, 432, 516, 552, 583, 676, 693, 733, 751, 800, 872, 902, 921, 941, 984, 993, 1014, 1034, 1055, 1076, 1079, 1130, 1192, 1225, 1242, 1264, 1280, 1323, 1365, 1370, 1415, 1424, 1456, 1472, 1490, 1491, 1503, 1524, 1706, 1834, 3011, 3028, 3050, 3074, 3090, 3104, 3132, 3142, 3144, 3153, 3160, 3239
Zero-point energy: 118.6 kcal/mol
Entropy at 298.15 K (vibrations below 60 cm^-1 counted as 60): 448.5 J/(mol K)
Rotational constants (GHz): 1.351, 0.830, 0.623